# Computed reaction enthalpies from bond strengths (gas phase, 298.15 K, bond dissociation enthalpies in kJ/mol, ±2 kJ/mol)

COc1ccc(CO)[nH]1 + water (O) → hydrogen peroxide (OO) + COc1ccc(C)[nH]1: ΔH 259.0 kJ/mol
  broken: O-C in COc1ccc(CO)[nH]1 330.2, O-H in water (O) 496.4
  formed: O-O in hydrogen peroxide (OO) 209.5, C-H in COc1ccc(C)[nH]1 358.1